Calculated geometry and vibrations (gas phase, Å, at the energy minimum)

O=[N+]([O-])[C@@H]1O[C@@H]1S, C2H3NO3S

Frequencies (harmonic, cm-1): 69, 177, 247, 300, 382, 401, 494, 655, 714, 775, 803, 912, 995, 1001, 1128, 1134, 1263, 1344, 1398, 1423, 1624, 2702, 3153, 3204
Zero-point energy: 37.6 kcal/mol
Entropy at 298.15 K (vibrations below 60 cm^-1 counted as 60): 344.0 J/(mol K)
Rotational constants (GHz): 3.858, 1.701, 1.463

10
C2H3NO3S
C -0.759 -0.162 0.292
H -1.530 -0.656 0.865
H 1.701 0.627 -0.938
N -0.370 -1.023 -0.853
O -0.860 1.203 0.045
O 0.092 -0.503 -1.852
C 0.231 0.756 0.860
H 0.126 0.986 1.914
O -0.534 -2.218 -0.668
S 1.903 0.989 0.335

O=[N+]([O-])[C@@H]1O[C@H]1S, C2H3NO3S

Frequencies (harmonic, cm-1): 63, 161, 187, 237, 300, 415, 490, 680, 739, 804, 852, 890, 954, 1023, 1125, 1154, 1253, 1285, 1397, 1427, 1633, 2709, 3181, 3210
Zero-point energy: 37.4 kcal/mol
Entropy at 298.15 K (vibrations below 60 cm^-1 counted as 60): 351.2 J/(mol K)
Rotational constants (GHz): 5.816, 1.203, 1.122

10
C2H3NO3S
H 1.496 2.635 0.740
C 0.533 0.612 0.157
O 0.496 -2.081 -0.761
H -1.671 0.136 0.035
O -1.479 -2.255 0.139
C -0.658 -0.143 -0.216
H 1.454 0.060 0.281
S 0.332 2.090 1.109
N -0.530 -1.624 -0.298
O 0.027 0.571 -1.186

COc1noc(OC#CC(=O)CS(N)(=O)=O)c1CO, C9H10N2O7S

Frequencies (harmonic, cm-1): 18, 21, 49, 72, 87, 95, 96, 119, 138, 150, 179, 184, 200, 219, 235, 274, 290, 303, 327, 352, 369, 380, 398, 434, 452, 488, 496, 532, 541, 582, 612, 639, 650, 682, 727, 741, 779, 794, 806, 917, 934, 952, 966, 1022, 1040, 1063, 1114, 1124, 1172, 1187, 1191, 1224, 1240, 1268, 1270, 1316, 1368, 1381, 1412, 1439, 1447, 1460, 1497, 1508, 1517, 1517, 1582, 1616, 1713, 1736, 2347, 3060, 3061, 3076, 3142, 3152, 3160, 3185, 3427, 3642, 3834
Zero-point energy: 128.4 kcal/mol
Entropy at 298.15 K (vibrations below 60 cm^-1 counted as 60): 598.3 J/(mol K)
Rotational constants (GHz): 0.679, 0.186, 0.162

29
C9H10N2O7S
O 3.295 3.142 1.970
O -0.408 1.184 -0.731
N -1.984 -2.861 -1.734
H -2.956 -0.978 -4.794
O -1.819 -1.009 -3.129
O -1.353 -3.205 -0.518
C 0.347 -1.416 1.718
C 0.688 0.622 3.384
H 2.843 0.697 3.510
C -1.474 -1.695 -2.043
H 0.442 2.324 0.566
C 0.298 0.032 -1.200
O 2.619 1.040 0.821
H 0.604 0.181 -2.236
S 2.345 2.106 1.733
O -0.172 0.948 4.168
C 2.004 1.368 3.322
H -1.188 1.306 -1.276
H 0.978 3.790 1.281
C 0.509 -0.501 2.481
C -0.519 -2.222 -0.206
C -0.506 -1.216 -1.110
C -2.782 -1.659 -3.970
N 0.929 2.785 1.331
H -2.384 -2.605 -4.329
H 1.192 -0.033 -0.586
H 1.981 2.171 4.053
H -3.700 -1.841 -3.417
O 0.172 -2.456 0.940

CO[C@@](O)(Cl)CC#N, C4H6ClNO2

Frequencies (harmonic, cm-1): 75, 98, 118, 188, 252, 292, 326, 365, 380, 415, 422, 466, 627, 671, 885, 947, 993, 1041, 1158, 1187, 1207, 1238, 1269, 1312, 1392, 1464, 1487, 1502, 1519, 2304, 3062, 3085, 3148, 3150, 3179, 3804
Zero-point energy: 64.4 kcal/mol
Entropy at 298.15 K (vibrations below 60 cm^-1 counted as 60): 389.0 J/(mol K)
Rotational constants (GHz): 2.906, 1.250, 1.068

14
C4H6ClNO2
H 1.691 1.152 -0.305
C 1.042 0.602 -0.985
H -1.121 -0.200 2.310
C -1.582 0.430 1.555
O 0.502 -1.068 0.693
O -0.609 0.875 0.607
H 0.811 -1.804 0.154
C 1.836 -0.366 -1.733
N 2.463 -1.169 -2.279
H -1.976 1.334 2.006
H 0.558 1.301 -1.663
C -0.016 -0.093 -0.129
H -2.377 -0.112 1.048
Cl -1.222 -0.883 -1.278

C#CCNC(=S)NCCO, C6H10N2OS

Frequencies (harmonic, cm-1): 34, 55, 88, 128, 140, 191, 221, 278, 318, 339, 375, 433, 450, 506, 537, 562, 628, 659, 663, 680, 742, 879, 912, 937, 1002, 1059, 1101, 1133, 1163, 1237, 1278, 1301, 1314, 1358, 1382, 1396, 1436, 1459, 1479, 1486, 1522, 1535, 1597, 2178, 3002, 3034, 3056, 3061, 3117, 3130, 3458, 3571, 3656, 3685
Zero-point energy: 101.4 kcal/mol
Entropy at 298.15 K (vibrations below 60 cm^-1 counted as 60): 440.9 J/(mol K)
Rotational constants (GHz): 1.402, 0.841, 0.612

20
C6H10N2OS
C -2.353 -0.440 -0.916
H 3.333 0.347 1.205
H -2.334 0.245 1.115
C 2.069 -1.301 0.933
S 0.064 2.391 -1.361
N -0.406 0.397 0.373
H 1.785 0.463 2.028
H 2.423 1.527 -0.505
H 1.684 -3.518 0.665
C -1.840 0.488 0.173
H -3.427 -0.254 -1.031
H -0.061 -0.469 0.761
H -2.232 -1.482 -0.609
N 1.783 0.930 -0.014
C 0.477 1.172 -0.286
H -1.353 0.612 -2.213
C 1.853 -2.478 0.797
H -2.062 1.523 -0.075
O -1.673 -0.298 -2.141
C 2.269 0.144 1.101

CP(C)[C@@H]1C[C@@]2([C@H](N)C#N)NCC[C@H]2N1, C10H19N4P

Frequencies (harmonic, cm-1): 36, 55, 80, 98, 131, 143, 166, 173, 190, 213, 228, 244, 254, 287, 298, 336, 362, 369, 410, 491, 498, 524, 583, 598, 609, 686, 695, 728, 767, 792, 826, 842, 851, 864, 891, 900, 910, 925, 948, 964, 969, 987, 1005, 1045, 1052, 1072, 1098, 1124, 1135, 1160, 1174, 1201, 1228, 1240, 1248, 1264, 1307, 1313, 1314, 1316, 1328, 1334, 1350, 1360, 1382, 1401, 1450, 1463, 1466, 1469, 1482, 1483, 1493, 1497, 1530, 1663, 2272, 2954, 3019, 3027, 3030, 3034, 3059, 3063, 3070, 3099, 3112, 3113, 3123, 3124, 3128, 3128, 3502, 3504, 3534, 3591
Zero-point energy: 184.2 kcal/mol
Entropy at 298.15 K (vibrations below 60 cm^-1 counted as 60): 526.2 J/(mol K)
Rotational constants (GHz): 0.788, 0.409, 0.332

34
C10H19N4P
H -0.960 -2.199 -2.516
H -1.859 2.160 3.172
H -1.973 -0.324 -0.920
H 0.665 2.664 -0.254
C 0.783 -1.252 -2.040
H -0.346 1.309 3.543
H 1.799 1.517 -2.841
N 1.625 -3.047 -0.302
C -0.922 -1.496 2.927
H 0.879 -0.362 1.495
H 0.077 -1.201 3.250
N -0.176 -1.780 -2.999
C -1.028 -0.475 -0.402
H -0.839 -2.290 2.185
H 1.648 -0.884 -2.596
H 2.130 0.048 -0.264
H -1.219 1.428 0.562
C 0.967 1.918 -2.246
C 0.165 -0.067 -1.274
C -1.428 1.206 3.474
C 1.278 -2.262 -1.079
H -0.952 -1.524 -0.097
H 0.243 -2.499 -3.573
H 0.678 2.875 -2.677
H -1.834 0.948 4.451
H -1.449 -1.906 3.788
N -0.184 1.020 -2.180
H 2.370 2.382 -0.621
N 0.580 0.507 1.067
H -0.478 0.661 -3.079
C -0.869 0.426 0.831
C 1.177 0.578 -0.269
C 1.360 2.012 -0.781
P -1.909 -0.090 2.266